Bonds broken and formed, calculated (gas phase, 298.15 K, bond dissociation enthalpies in kJ/mol, ±2 kJ/mol)

Cc1ncccc1Br + water (O) → methanol (CO) + 3-bromopyridine (Brc1cccnc1); broken C-C in Cc1ncccc1Br 425.3, O-H in water (O) 496.4; formed C-O in methanol (CO) 384.1, C-H in 3-bromopyridine (Brc1cccnc1) 453.9; ΔH 921.7 - 838.0 = 83.7 kJ/mol